## Reaction enthalpies from bond strengths, calculated (isolated molecules, 298.15 K, bond dissociation enthalpies in kJ/mol, from a machine-learned potential, ±1.8 kJ/mol)

CCSCC(C)=O + [H][H] (hydrogen) -> C (methane) + CSCC(C)=O
Broken: C-C in CCSCC(C)=O 348.7, H-H in [H][H] (hydrogen) 435.4
Formed: C-H in C (methane) 438.0, C-H in CSCC(C)=O 395.6
ΔH = 784.1 - 833.6 = -49.5 kJ/mol